Conformers, calculated (gas phase, atoms numbered as in the SMILES, hydrogens last, from a machine-learned potential, ±0.1 kcal/mol)

FC(F)[C@H](/C=C/[C@@H]1CCNC1)c1ncccn1:

conformer	shape	relative energy (kcal/mol)
1	F1-C2-C4-C5 -180°; C2-C4-C5-C6 118°; C5-C6-C7-C8 -124°; C2-C4-C12-N13 -127°	0.00
2	F1-C2-C4-C5 179°; C2-C4-C5-C6 118°; C5-C6-C7-C8 -123°; C2-C4-C12-N13 50°	0.04
3	F1-C2-C4-C5 179°; C2-C4-C5-C6 114°; C5-C6-C7-C8 -12°; C2-C4-C12-N13 -131°	1.27
4	F1-C2-C4-C5 -179°; C2-C4-C5-C6 -5°; C5-C6-C7-C8 -124°; C2-C4-C12-N13 -142°	1.58
5	F1-C2-C4-C5 -175°; C2-C4-C5-C6 -122°; C5-C6-C7-C8 -10°; C2-C4-C12-N13 -138°	1.65

FC(F)[C@H](/C=C\[C@H]1CCNC1)c1ncccn1:

conformer	shape	relative energy (kcal/mol)
1	F1-C2-C4-C5 -65°; C2-C4-C5-C6 111°; C5-C6-C7-C8 118°; C2-C4-C12-N13 52°	0.00
2	F1-C2-C4-C5 -64°; C2-C4-C5-C6 127°; C5-C6-C7-C8 112°; C2-C4-C12-N13 -134°	0.05
3	F1-C2-C4-C5 -63°; C2-C4-C5-C6 122°; C5-C6-C7-C8 127°; C2-C4-C12-N13 47°	0.09
4	F1-C2-C4-C5 -64°; C2-C4-C5-C6 121°; C5-C6-C7-C8 -32°; C2-C4-C12-N13 42°; hydrogen bond N10-H···N17 2.25 Å	0.65
5	F1-C2-C4-C5 -64°; C2-C4-C5-C6 123°; C5-C6-C7-C8 -55°; C2-C4-C12-N13 -127°	1.62

FC(F)[C@H](/C=C\[C@@H]1CCNC1)c1ncccn1:

conformer	shape	relative energy (kcal/mol)
1	F1-C2-C4-C5 -62°; C2-C4-C5-C6 143°; C5-C6-C7-C8 -135°; C2-C4-C12-N13 -140°	0.00
2	F1-C2-C4-C5 -62°; C2-C4-C5-C6 142°; C5-C6-C7-C8 -133°; C2-C4-C12-N13 42°	0.01
3	F1-C2-C4-C5 178°; C2-C4-C5-C6 103°; C5-C6-C7-C8 -121°; C2-C4-C12-N13 51°	0.44
4	F1-C2-C4-C5 -63°; C2-C4-C5-C6 134°; C5-C6-C7-C8 -132°; C2-C4-C12-N13 43°	0.49
5	F1-C2-C4-C5 56°; C2-C4-C5-C6 96°; C5-C6-C7-C8 -116°; C2-C4-C12-N13 115°	1.79